**Reaction energies (computed, gas phase, 298.15 K, from a machine-learned potential, ±3 kJ/mol)**

reaction: type, reaction enthalpy (kJ/mol), Gibbs energy of reaction (kJ/mol)
CCc1cc(C)cc(C(C)=O)n1 + [H][H] (hydrogen) → CCc1cc(C)cc(C(C)O)n1: hydrogenation of the C=O bond, -60, -22
CCc1cc(C)cc(C(C)=O)n1 + ClCl (chlorine) → CCc1cc(CCl)cc(C(C)=O)n1 + Cl (hydrogen chloride): chlorination of a saturated carbon, -108, -104
CCc1cc(C)cc(C(C)=O)n1 + C (methane) → CC (ethane) + CCc1cc(C)cc(C=O)n1: exchange of groups with methane, 41, 38
CCc1cc(C)cc(C(C)=O)n1 + O[N+](=O)[O-] (nitric acid) → CCc1nc(C(C)=O)cc(C)c1[N+](=O)[O-] + O (water): nitration of the aromatic ring with nitric acid, -108, -100
CCc1cc(C)cc(C(C)=O)n1 + NO (hydroxylamine) → CCc1cc(C)cc(C(C)=NO)n1 + O (water): oxime formation, -45, -39
CCc1cc(C)cc(C(C)=O)n1 + ClCl (chlorine) → CC(=O)c1cc(C)cc(CCCl)n1 + Cl (hydrogen chloride): chlorination of a saturated carbon, -121, -118
CCc1cc(C)cc(C(C)=O)n1 + CO (methanol) → CCc1cc(C)cc(C(C)(O)OC)n1: addition of methanol to the carbonyl group, -39, 18
CCc1cc(C)cc([N+](=O)[O-])n1 + ClCl (chlorine) → CCc1nc([N+](=O)[O-])cc(C)c1Cl + Cl (hydrogen chloride): chlorination of the aromatic ring, -121, -115
CCc1cc(C)cc([N+](=O)[O-])n1 + ClCl (chlorine) → Cc1cc(CCCl)nc([N+](=O)[O-])c1 + Cl (hydrogen chloride): chlorination of a saturated carbon, -121, -117
CCc1cc(C)cc([N+](=O)[O-])n1 + 3 [H][H] (hydrogen) → CCc1cc(C)cc(N)n1 + 2 O (water): reduction of the nitro group with hydrogen, -487, -473
CCc1cc(C)cc([N+](=O)[O-])n1 + ClCl (chlorine) → CCc1cc(CCl)cc([N+](=O)[O-])n1 + Cl (hydrogen chloride): chlorination of a saturated carbon, -105, -101
CCc1cc(C)cc([N+](=O)[O-])n1 + ClCl (chlorine) → CCc1cc(C)c(Cl)c([N+](=O)[O-])n1 + Cl (hydrogen chloride): chlorination of the aromatic ring, -101, -98
CCc1cc(C)cc([N+](=O)[O-])n1 + O[N+](=O)[O-] (nitric acid) → CCc1cc(C)c([N+](=O)[O-])c([N+](=O)[O-])n1 + O (water): nitration of the aromatic ring with nitric acid, -82, -73
CCc1cc(C)cc([N+](=O)[O-])n1 + O[N+](=O)[O-] (nitric acid) → CCc1nc([N+](=O)[O-])cc(C)c1[N+](=O)[O-] + O (water): nitration of the aromatic ring with nitric acid, -101, -93